Bond dissociation enthalpy by substituent (calculated, isolated molecules, 298.15 K, from a machine-learned potential, ±2 kJ/mol):

substituent: molecule; product; bond dissociation enthalpy (kJ/mol)
methoxy: COc1nc(O)c[nH]1; COC1=NC(O)=C[N]1 + [H]; 330.6
fluoro: Oc1c[nH]c(F)n1; OC1=C[N]C(F)=N1 + [H]; 338.1
vinyl: C=Cc1nc(O)c[nH]1; C=CC1=NC(O)=C[N]1 + [H]; 340.4
cyclopropyl: Oc1c[nH]c(C2CC2)n1; OC1=C[N]C(C2CC2)=N1 + [H]; 343.8
tert-butyl: CC(C)(C)c1nc(O)c[nH]1; CC(C)(C)C1=NC(O)=C[N]1 + [H]; 351.4
bromo: Oc1c[nH]c(Br)n1; OC1=C[N]C(Br)=N1 + [H]; 351.6
benzyl: Oc1c[nH]c(Cc2ccccc2)n1; OC1=C[N]C(Cc2ccccc2)=N1 + [H]; 358.5
cyano: N#Cc1nc(O)c[nH]1; N#CC1=NC(O)=C[N]1 + [H]; 364.6
nitro: O=[N+]([O-])c1nc(O)c[nH]1; O=[N+]([O-])C1=NC(O)=C[N]1 + [H]; 381.0
formyl: O=Cc1nc(O)c[nH]1; O=CC1=NC(O)=C[N]1 + [H]; 384.8
acetyl: CC(=O)c1nc(O)c[nH]1; CC(=O)C1=NC(O)=C[N]1 + [H]; 388.0
carboxy: O=C(O)c1nc(O)c[nH]1; O=C(O)C1=NC(O)=C[N]1 + [H]; 390.5

acetyl: CC(=O)C(O)CCCl; CC(=O)[C](O)CCCl + [H]; 333.1
4-cyanophenyl: N#Cc1ccc(C(O)CCCl)cc1; N#Cc1ccc([C](O)CCCl)cc1 + [H]; 344.9
dimethylphosphino: CP(C)C(O)CCCl; CP(C)[C](O)CCCl + [H]; 375.3
carboxymethyl: O=C(O)CC(O)CCCl; O=C(O)C[C](O)CCCl + [H]; 391.0
hydroxymethyl: OCC(O)CCCl; OC[C](O)CCCl + [H]; 393.2
H: OCCCCl; O[CH]CCCl + [H]; 397.4
fluoro: OC(F)CCCl; O[C](F)CCCl + [H]; 414.6